# Vibrations (computed, isolated molecules, harmonic)

## COC(=O)[SiH2]OCB(O)O, C3H9BO5Si

Vibrational wavenumbers, cm⁻¹: 21, 26, 49, 102, 126, 136, 152, 160, 193, 301, 338, 368, 441, 449, 470, 482, 585, 663, 704, 764, 798, 810, 839, 898, 913, 958, 992, 1023, 1066, 1108, 1179, 1202, 1230, 1258, 1305, 1421, 1469, 1470, 1486, 1496, 1506, 1738, 2254, 2300, 3020, 3067, 3074, 3150, 3185, 3814, 3862
Zero-point energy: 86.4 kcal/mol
Entropy at 298.15 K (vibrations below 60 cm^-1 counted as 60): 467.8 J/(mol K)
Rotational constants (GHz): 2.764, 0.446, 0.408

## COC(=O)[SiH2]OCC(F)(F)F, C4H7F3O3Si

Vibrational wavenumbers, cm⁻¹: 9, 35, 51, 100, 119, 143, 155, 178, 235, 304, 345, 368, 400, 455, 467, 538, 547, 664, 716, 753, 794, 815, 849, 886, 979, 989, 994, 1178, 1192, 1205, 1210, 1218, 1238, 1328, 1339, 1450, 1470, 1496, 1506, 1511, 1731, 2285, 2302, 3068, 3078, 3139, 3152, 3187
Zero-point energy: 74.6 kcal/mol
Entropy at 298.15 K (vibrations below 60 cm^-1 counted as 60): 467.5 J/(mol K)
Rotational constants (GHz): 1.932, 0.478, 0.439

## COC(=O)[SiH2]OC[Si](C)(C)C, C6H16O3Si2

Vibrational wavenumbers, cm⁻¹: 20, 27, 37, 75, 95, 135, 137, 141, 153, 153, 157, 161, 188, 198, 224, 232, 288, 304, 344, 444, 467, 603, 672, 677, 682, 706, 716, 718, 765, 778, 808, 816, 825, 866, 882, 886, 896, 960, 992, 1103, 1178, 1201, 1228, 1259, 1287, 1290, 1295, 1323, 1456, 1461, 1462, 1465, 1469, 1472, 1474, 1479, 1495, 1506, 1735, 2248, 2296, 3004, 3027, 3028, 3031, 3057, 3066, 3109, 3111, 3112, 3115, 3117, 3121, 3148, 3183
Zero-point energy: 133.9 kcal/mol
Entropy at 298.15 K (vibrations below 60 cm^-1 counted as 60): 551.2 J/(mol K)
Rotational constants (GHz): 1.523, 0.384, 0.343

## COC(=O)[SiH2]OCc1ccc(OC)cc1, C10H14O4Si

Vibrational wavenumbers, cm⁻¹: 15, 37, 47, 62, 84, 95, 134, 151, 156, 160, 236, 239, 275, 301, 337, 344, 390, 425, 444, 458, 477, 524, 580, 645, 707, 724, 760, 772, 783, 811, 831, 843, 863, 885, 962, 966, 982, 993, 1002, 1032, 1082, 1114, 1130, 1178, 1183, 1196, 1201, 1214, 1228, 1249, 1268, 1292, 1339, 1360, 1408, 1457, 1468, 1480, 1495, 1506, 1507, 1517, 1518, 1556, 1630, 1664, 1730, 2261, 2293, 3022, 3063, 3064, 3091, 3115, 3146, 3159, 3177, 3181, 3185, 3206, 3220
Zero-point energy: 142.5 kcal/mol
Entropy at 298.15 K (vibrations below 60 cm^-1 counted as 60): 539.7 J/(mol K)
Rotational constants (GHz): 0.791, 0.309, 0.252

## COC(=O)[SiH2]OCc1ccncc1, C8H11NO3Si

Vibrational wavenumbers, cm⁻¹: 17, 37, 62, 68, 94, 139, 154, 157, 181, 286, 320, 343, 348, 384, 435, 483, 498, 607, 677, 711, 748, 767, 771, 813, 823, 866, 884, 897, 966, 985, 990, 1003, 1006, 1008, 1092, 1109, 1131, 1178, 1203, 1234, 1238, 1249, 1254, 1292, 1371, 1412, 1446, 1469, 1496, 1506, 1517, 1532, 1613, 1649, 1726, 2261, 2302, 3066, 3067, 3120, 3149, 3172, 3174, 3185, 3193, 3199
Zero-point energy: 114.6 kcal/mol
Entropy at 298.15 K (vibrations below 60 cm^-1 counted as 60): 490.3 J/(mol K)
Rotational constants (GHz): 1.215, 0.427, 0.369

## COCCO[SiH2]C(=O)OC, C5H12O4Si

Vibrational wavenumbers, cm⁻¹: 37, 59, 71, 85, 126, 142, 160, 173, 214, 224, 287, 316, 346, 384, 437, 550, 558, 707, 738, 751, 810, 869, 898, 948, 999, 1002, 1050, 1132, 1164, 1179, 1190, 1193, 1204, 1227, 1235, 1267, 1316, 1400, 1432, 1468, 1479, 1495, 1501, 1506, 1507, 1511, 1520, 1736, 2260, 2268, 2995, 3006, 3038, 3056, 3062, 3068, 3111, 3143, 3144, 3176
Zero-point energy: 110.0 kcal/mol
Entropy at 298.15 K (vibrations below 60 cm^-1 counted as 60): 469.1 J/(mol K)
Rotational constants (GHz): 1.482, 0.887, 0.706